Calculated electron affinities of radicals (isolated molecules, 298.15 K, machine-learned potential, ±0.02 eV):

| radical | anion | electron affinity (eV) |
| --- | --- | --- |
| COCC1NC(=O)[C]1N | COCC1NC(=O)[C-]1N | 1.381 |
| COCC1NC(=O)C1[NH] | COCC1NC(=O)C1[NH-] | 1.427 |
| COc1ccc(C2[CH]C(=O)N2)cc1 | COc1ccc(C2[CH-]C(=O)N2)cc1 | 1.904 |
| COCC1NC(=O)[C]1CC(=O)O | COCC1NC(=O)[C-]1CC(=O)O | 1.904 |
| [CH2]S(=O)C1C(=O)NC1c1ccc(OC)cc1 | [CH2-]S(=O)C1C(=O)NC1c1ccc(OC)cc1 | 2.162 |
| COCC1NC(=O)C1[CH]C(=O)O | COCC1NC(=O)C1[CH-]C(=O)O | 2.239 |
| COc1ccc(C2NC(=O)[C]2S(C)=O)cc1 | COc1ccc(C2NC(=O)[C-]2S(C)=O)cc1 | 2.692 |
| COc1ccc(C2CC(=O)[N]2)cc1 | COc1ccc(C2CC(=O)[N-]2)cc1 | 2.974 |
| COCC1[N]C(=O)C1CC(=O)O | COCC1[N-]C(=O)C1CC(=O)O | 3.065 |
| COc1ccc(C2[N]C(=O)C2S(C)=O)cc1 | COc1ccc(C2[N-]C(=O)C2S(C)=O)cc1 | 3.525 |
| COCC1NC(=O)C1CC([O])=O | COCC1NC(=O)C1CC(=O)[O-] | 3.829 |